# Bond strengths of OCC(Br)c1ccccc1 (calculated, gas phase, 298.15 K, some bonds left out, machine-learned potential, ±0.5 kcal/mol)

bond: radicals formed, bond dissociation enthalpy (kcal/mol)
C-H: OCC(Br)c1cc[c]cc1 + [H], 113.1
C-H: OCC(Br)c1[c]cccc1 + [H], 113.1
C-H: OCC(Br)c1c[c]ccc1 + [H], 112.9
O-H: [O]CC(Br)c1ccccc1 + [H], 107.4
C-C: OC[CH]Br + [c]1ccccc1, 103.4
C-O: [OH] + [CH2]C(Br)c1ccccc1, 93.6
C-H: OC[C](Br)c1ccccc1 + [H], 90.2
C-C: [CH2]O + Br[CH]c1ccccc1, 76.6
C-Br: OC[CH]c1ccccc1 + [Br], 61.7